Calculated forces (±9 meV/Å), one bond to hydrogen stretched or pressed. Atoms in the order of the SMILES, hydrogens last

molecule        bond    relaxed length (Å)  length (Å)  force on H, away from its neighbour (meV/Å)  energy above the relaxed shape (meV)
N#CCC(=O)CCC=O  C6–H12  1.091               0.961       6327                                         364